## Electron affinities of radicals, calculated (gas phase, 298.15 K, machine-learned potential, ±2 kJ/mol)

radical: anion, electron affinity (kJ/mol)
- C1CC2CNCCC2[N]1: C1CC2CNCCC2[N-]1, 83.7
- C1CC2NCCC2C[N]1: C1CC2NCCC2C[N-]1, 92.2
- COc1cccc(CCC[NH])c1: COc1cccc(CCC[NH-])c1, 110.1
- C=Cc1cc(Br)cc(C[NH])c1: C=Cc1cc(Br)cc(C[NH-])c1, 124.6
- CC(=O)Nc1cccc(O[CH]C#N)c1: CC(=O)Nc1cccc(O[CH-]C#N)c1, 180.3
- [CH2]C(=O)Nc1cccc(OCC#N)c1: [CH2-]C(=O)Nc1cccc(OCC#N)c1, 207.5
- [CH2]C(=O)OC=CN=[N+]=[N-]: [CH2-]C(=O)OC=CN=[N+]=[N-], 226.6
- [O]Cc1cc2cccc(Br)c2[nH]1: [O-]Cc1cc2cccc(Br)c2[nH]1, 262.7
- OCC1=Cc2cccc(Br)c2[N]1: OCc1cc2cccc(Br)c2[n-]1, 286.1
- CC(=O)[N]c1cccc(OCC#N)c1: CC(=O)[N-]c1cccc(OCC#N)c1, 291.9